Calculated reaction enthalpies from bond strengths (isolated molecules, 298.15 K, bond dissociation enthalpies in kcal/mol, machine-learned potential, ±0.5 kcal/mol):

O=[N+]([O-])c1csnn1 + ammonia, N → N[N+](=O)[O-] + c1csnn1; broken N-C in O=[N+]([O-])c1csnn1 69.3, N-H in ammonia, N 107.2; formed N-N in N[N+](=O)[O-] 51.5, C-H in c1csnn1 116.9; ΔH 176.5 - 168.4 = 8.1 kcal/mol